Geometry and vibrations (computed, gas phase, Å, at the energy minimum)

CNC(=O)NC, C3H8N2O:

14
CNC(=O)NC C3H8N2O
H -0.760 -1.027 1.344
H 2.457 1.976 0.873
N -0.976 -0.710 0.415
C 1.794 1.628 0.086
H -1.166 -2.431 -0.813
N 0.867 0.667 0.655
C -1.762 -1.615 -0.402
C 0.020 0.009 -0.209
H -2.565 -2.023 0.206
H 0.470 0.912 1.545
H 2.383 1.139 -0.683
H 1.286 2.481 -0.366
O 0.141 0.057 -1.419
H -2.191 -1.061 -1.231

Harmonic vibrations (cm^-1): 109, 121, 124, 189, 221, 315, 422, 480, 537, 736, 778, 930, 1056, 1149, 1152, 1164, 1185, 1214, 1281, 1458, 1460, 1483, 1494, 1501, 1520, 1536, 1573, 1770, 3040, 3041, 3120, 3121, 3159, 3159, 3627, 3629
Zero-point energy: 316.2 kJ/mol
Entropy at 298.15 K (vibrations below 60 cm^-1 counted as 60): 345.7 J/(mol K)
Rotational constants (GHz): 9.929, 2.198, 1.848

c1ncnc(/N=N\c2cscn2)n1, C6H4N6S:

17
c1ncnc(/N=N\c2cscn2)n1 C6H4N6S
N -0.208 0.145 1.197
C 1.502 0.834 -1.934
C -0.031 -0.637 -1.290
H 2.862 -2.009 -1.290
C -0.045 0.772 2.322
N 0.845 -1.626 -1.161
C -2.397 0.464 1.906
H 0.920 1.021 2.735
N 2.497 -0.039 -1.783
C 2.096 -1.253 -1.405
N -1.404 -0.997 -1.156
N -2.097 -0.691 -0.169
H 1.765 1.828 -2.271
C -1.546 -0.025 0.952
N 0.213 0.601 -1.708
H -3.471 0.415 1.904
S -1.498 1.195 3.151

Harmonic vibrations (cm^-1): 14, 60, 97, 144, 177, 257, 329, 351, 445, 487, 537, 574, 592, 650, 694, 719, 769, 781, 819, 845, 848, 900, 909, 953, 986, 1005, 1043, 1131, 1162, 1178, 1256, 1286, 1301, 1343, 1422, 1440, 1465, 1519, 1592, 1597, 1605, 3192, 3195, 3233, 3272
Zero-point energy: 288.1 kJ/mol
Entropy at 298.15 K (vibrations below 60 cm^-1 counted as 60): 420.8 J/(mol K)
Rotational constants (GHz): 1.674, 0.477, 0.420

CSc1ccc(C(=O)/C(=N\c2ccccc2)[C@@]23CC[C@@H]2C3)cc1, C20H19NOS:

42
CSc1ccc(C(=O)/C(=N\c2ccccc2)[C@@]23CC[C@@H]2C3)cc1 C20H19NOS
C -1.416 -4.361 -4.019
H 0.670 0.793 -1.358
C -3.456 0.682 1.264
C 0.160 -0.975 -0.238
C 0.010 -0.784 -2.638
H -4.050 0.071 1.929
C -1.344 1.710 0.713
C -1.931 2.289 -0.413
S -0.831 -2.692 -4.328
H -0.986 -3.862 -1.589
O 0.544 -1.104 2.097
H 3.291 2.468 3.994
H -5.068 1.041 -0.108
C 0.314 -0.228 -1.409
C -4.029 1.228 0.122
H -3.702 2.471 -1.599
H 4.696 2.249 2.933
H -1.665 -4.767 -4.996
C 2.227 1.367 1.532
C -0.621 -2.848 -1.550
H 3.288 3.260 1.070
C -3.260 2.033 -0.715
H -1.330 2.930 -1.044
C 3.615 2.132 3.013
H -1.673 0.500 2.456
C 0.843 1.058 1.184
C -2.117 0.916 1.562
C 3.377 0.437 1.232
H 3.105 -0.558 0.908
C -0.304 -2.286 -0.323
C 0.497 -0.419 1.091
H -0.641 -4.975 -3.567
H -2.309 -4.357 -3.398
H 0.132 -0.203 -3.542
H 4.254 0.855 0.752
C 3.089 0.745 2.657
C 2.755 2.753 1.874
C -0.465 -2.099 -2.721
N 0.008 2.009 0.989
H -0.419 -2.856 0.589
H 1.970 3.402 2.250
H 2.775 -0.025 3.343

Harmonic vibrations (cm^-1): 18, 29, 44, 48, 52, 64, 75, 92, 114, 132, 160, 170, 191, 232, 265, 268, 277, 293, 319, 332, 403, 410, 414, 427, 436, 475, 510, 538, 568, 579, 625, 638, 679, 700, 711, 724, 734, 752, 769, 783, 787, 801, 816, 842, 848, 853, 866, 903, 926, 945, 958, 974, 976, 980, 984, 990, 992, 1000, 1016, 1020, 1029, 1035, 1046, 1080, 1090, 1098, 1116, 1130, 1138, 1154, 1170, 1190, 1204, 1227, 1228, 1244, 1252, 1282, 1293, 1313, 1315, 1338, 1351, 1353, 1360, 1428, 1436, 1478, 1483, 1486, 1489, 1494, 1513, 1525, 1529, 1601, 1625, 1638, 1645, 1665, 1712, 3048, 3061, 3070, 3114, 3125, 3140, 3145, 3150, 3179, 3180, 3185, 3194, 3195, 3199, 3199, 3209, 3210, 3218, 3218
Zero-point energy: 887.3 kJ/mol
Entropy at 298.15 K (vibrations below 60 cm^-1 counted as 60): 631.1 J/(mol K)
Rotational constants (GHz): 0.339, 0.164, 0.129

OC[C@@H]1C[C@@H](C2CC2)CO1, C8H14O2:

24
OC[C@@H]1C[C@@H](C2CC2)CO1 C8H14O2
C -1.047 -0.535 1.454
H 2.218 -0.704 -2.758
C 0.745 -0.806 -0.342
O 0.703 0.624 -2.927
C -2.396 -0.006 1.851
C 0.546 1.296 0.709
H -2.458 -2.229 1.766
H 0.328 -1.391 -1.158
C 1.940 0.264 -2.344
C -0.305 0.097 0.315
H -2.601 -1.412 0.145
O 1.455 1.468 -0.368
C 1.830 0.166 -0.838
H 2.718 0.987 -2.602
H -0.417 -0.890 2.262
H -2.650 0.012 2.900
H -2.798 0.813 1.272
H 2.810 -0.094 -0.424
H -1.021 0.421 -0.445
H -0.014 2.220 0.828
C -2.280 -1.345 1.174
H 0.448 1.450 -2.505
H 1.089 1.086 1.639
H 1.158 -1.491 0.399

Harmonic vibrations (cm^-1): 36, 78, 110, 161, 172, 243, 290, 322, 388, 435, 453, 559, 634, 715, 785, 814, 832, 871, 899, 922, 926, 952, 998, 1012, 1049, 1051, 1075, 1088, 1102, 1128, 1137, 1153, 1174, 1203, 1211, 1225, 1237, 1277, 1292, 1311, 1328, 1345, 1368, 1389, 1408, 1432, 1449, 1474, 1494, 1506, 1519, 1523, 2985, 3011, 3030, 3039, 3060, 3104, 3114, 3122, 3142, 3143, 3149, 3229, 3242, 3812
Zero-point energy: 560.7 kJ/mol
Entropy at 298.15 K (vibrations below 60 cm^-1 counted as 60): 410.1 J/(mol K)
Rotational constants (GHz): 2.770, 0.753, 0.695

OC[C@@H]1C[C@H](C2CC2)CO1, C8H14O2:

24
OC[C@@H]1C[C@H](C2CC2)CO1 C8H14O2
C -0.840 0.533 1.087
H 2.404 2.611 -0.891
C 1.243 1.396 0.445
O 0.490 3.265 -0.895
H -2.619 -2.940 -0.056
H 1.910 3.422 0.602
H 0.448 -3.135 -0.470
H -0.813 -3.250 -1.779
C -1.003 -1.462 -0.468
C 0.851 0.297 -0.527
C -0.101 -0.551 0.311
H -1.351 -2.825 1.245
H 1.710 -0.259 -0.898
C -1.612 -2.657 0.210
H 0.317 0.731 -1.375
H 2.081 1.073 1.074
C 1.586 2.732 -0.182
O 0.092 1.599 1.280
H -1.618 -0.963 -1.207
H -1.196 0.200 2.061
H -1.694 0.897 0.507
H -0.241 3.280 -0.270
C -0.531 -2.843 -0.820
H 0.485 -1.151 1.016

Harmonic vibrations (cm^-1): 52, 71, 92, 153, 166, 231, 297, 314, 382, 444, 451, 550, 645, 667, 785, 831, 842, 875, 906, 921, 924, 945, 992, 999, 1042, 1050, 1075, 1090, 1106, 1135, 1137, 1152, 1188, 1203, 1207, 1224, 1243, 1269, 1274, 1310, 1342, 1350, 1371, 1390, 1418, 1433, 1451, 1474, 1496, 1508, 1520, 1531, 3000, 3007, 3022, 3028, 3055, 3095, 3099, 3120, 3142, 3145, 3149, 3228, 3242, 3804
Zero-point energy: 560.2 kJ/mol
Entropy at 298.15 K (vibrations below 60 cm^-1 counted as 60): 413.7 J/(mol K)
Rotational constants (GHz): 3.270, 0.687, 0.646

C#CCc1cc(Oc2ccc(CCN)nc2C(=O)Cl)no1, C14H12ClN3O3:

33
C#CCc1cc(Oc2ccc(CCN)nc2C(=O)Cl)no1 C14H12ClN3O3
H -3.778 2.155 2.227
O 1.435 -0.420 0.401
C 0.379 1.349 -1.600
H 0.034 -0.596 2.594
C 0.252 0.248 0.646
Cl 0.091 2.948 -2.302
H -2.113 4.027 2.533
H 1.833 -4.786 -2.842
C -0.277 1.151 -0.271
H 6.015 -4.648 -2.262
C 2.415 -2.372 -0.690
O 0.479 -3.410 -1.011
H 2.009 -5.579 -1.289
C -2.825 4.022 1.705
O 1.053 0.549 -2.163
N 0.164 -2.206 -0.371
H -2.035 0.737 3.069
C -0.376 0.095 1.872
C 3.763 -4.690 -2.022
H -2.953 4.906 -0.119
H -3.716 4.544 2.055
N -2.258 4.785 0.606
H -3.845 2.545 0.505
C 4.960 -4.665 -2.146
C 1.812 -3.476 -1.183
C -1.518 0.832 2.124
H 3.458 -2.119 -0.688
C 1.317 -1.621 -0.202
H -1.503 4.266 0.173
C -2.003 1.708 1.147
N -1.375 1.864 -0.019
C -3.208 2.564 1.391
C 2.312 -4.704 -1.865

Harmonic vibrations (cm^-1): 15, 18, 22, 36, 47, 66, 84, 89, 106, 136, 148, 175, 207, 246, 264, 287, 301, 312, 346, 369, 375, 412, 439, 452, 462, 496, 534, 564, 582, 610, 654, 668, 672, 692, 713, 719, 750, 793, 798, 810, 846, 862, 873, 896, 924, 953, 957, 969, 981, 988, 1010, 1044, 1058, 1101, 1132, 1154, 1168, 1187, 1228, 1237, 1244, 1274, 1282, 1316, 1359, 1377, 1391, 1404, 1421, 1470, 1482, 1491, 1499, 1508, 1548, 1612, 1638, 1668, 1678, 1814, 2189, 3038, 3046, 3050, 3088, 3089, 3102, 3196, 3214, 3299, 3463, 3495, 3572
Zero-point energy: 636.1 kJ/mol
Entropy at 298.15 K (vibrations below 60 cm^-1 counted as 60): 615.5 J/(mol K)
Rotational constants (GHz): 0.644, 0.136, 0.120